Computed dissociation curves (gas phase, molecules kept rigid in the shapes that they have in contact, zero with the same shapes far apart, from a machine-learned potential, ±0.4 kJ/mol)

**c1ccsc1 and BrBr, C···Br**

distance (Å),energy (kJ/mol)
2.67,-7.9
2.87,-16.6
3.07,-18.6
3.27,-17.5
3.47,-15.2
3.77,-11.4
4.07,-8.3
4.57,-4.8
5.07,-2.8
6.07,-1.0
7.07,-0.4
9.07,-0.1

**FCCN=C=S and C, S···C**

distance (Å),energy (kJ/mol)
3.50,-4.5
3.70,-6.9
3.90,-7.5
4.10,-7.2
4.30,-6.5
4.60,-5.4
4.90,-4.4
5.40,-2.9
5.90,-1.9
6.90,-0.7
7.90,-0.3
9.90,-0.1

**O=C=C/C=C/[SiH3] and Fc1ccccc1, Si···C**

distance (Å),energy (kJ/mol)
3.45,-12.4
3.65,-19.3
3.85,-20.9
4.05,-19.9
4.25,-17.8
4.55,-14.2
4.85,-11.0
5.35,-6.9
5.85,-4.3
6.85,-1.8
7.85,-0.8
9.85,-0.2

**C=C(C)/C=C/Br and c1ccoc1, Br···C**

distance (Å),energy (kJ/mol)
3.75,-10.6
3.95,-14.7
4.15,-15.8
4.35,-15.2
4.55,-13.9
4.85,-11.5
5.15,-9.2
5.65,-6.2
6.15,-4.0
7.15,-1.8
8.15,-0.8
10.15,-0.3

**c1ccsc1 and c1cnc[nH]1, S···H**

distance (Å),energy (kJ/mol)
2.33,-11.4
2.53,-18.6
2.73,-20.2
2.93,-19.3
3.13,-17.3
3.43,-13.9
3.73,-10.9
4.23,-7.1
4.73,-4.7
5.73,-2.2
6.73,-1.1
8.73,-0.4

**F[C@@H]1C=CC1 and CC=O, F···C**

distance (Å),energy (kJ/mol)
2.50,-9.0
2.70,-16.2
2.90,-17.8
3.10,-16.9
3.30,-15.0
3.60,-11.9
3.90,-9.2
4.40,-6.0
4.90,-4.0
5.90,-2.0
6.90,-1.1
8.90,-0.5